## Calculated conformers (isolated molecules, atoms numbered as in the SMILES, hydrogens last, ±0.004 eV)

### F[C@H]1C=C1CCl

conformer: shape, relative energy (eV)
1: C3-C4-C5-Cl6 -128°, 0.000
2: C3-C4-C5-Cl6 118°, 0.057

10
F[C@H]1C=C1CCl conformer 1, 0.000 eV
F -2.1141 1.0149 -0.0277
C -0.9661 0.6632 -0.7256
C 0.2889 1.3402 -0.3812
C 0.1553 0.1072 0.0290
C 0.6621 -1.0539 0.7752
Cl 0.6617 -2.5086 -0.2631
H -1.2450 0.3562 -1.7245
H 0.8589 2.2496 -0.4204
H 1.6800 -0.8977 1.1157
H 0.0182 -1.2711 1.6225

10
F[C@H]1C=C1CCl conformer 2, 0.057 eV
F -1.6506 1.1615 -1.1284
C -0.9802 0.9845 0.0710
C -1.1460 -0.2942 0.7738
C -0.0043 -0.1028 0.1685
C 1.3376 -0.5895 -0.1947
Cl 1.4962 -0.7153 -1.9683
H -0.8868 1.9454 0.5602
H -1.7943 -0.9199 1.3580
H 2.1035 0.1045 0.1399
H 1.5249 -1.5744 0.2201

### FCC1=C[C@H]1C1CCC1

1: F1-C2-C3-C4 -1°; C4-C5-C6-C7 -99°, 0.000
2: F1-C2-C3-C4 0°; C4-C5-C6-C7 38°, 0.005
3: F1-C2-C3-C4 -1°; C4-C5-C6-C7 24°, 0.005
4: F1-C2-C3-C4 140°; C4-C5-C6-C7 157°, 0.033
5: F1-C2-C3-C4 2°; C4-C5-C6-C7 55°, 0.035

### FCC1=C[C@H]1[C@H]1CO1

1: F1-C2-C3-C4 3°; C4-C5-C6-C7 36°, 0.000
2: F1-C2-C3-C4 -1°; C4-C5-C6-C7 -174°, 0.005
3: F1-C2-C3-C4 145°; C4-C5-C6-C7 -11°, 0.033
4: F1-C2-C3-C4 146°; C4-C5-C6-C7 -44°, 0.034

15
FCC1=C[C@H]1[C@H]1CO1 conformer 1, 0.000 eV
F 2.8054 0.4953 -1.3012
C 1.7347 -0.3654 -1.1492
C 1.0850 -0.1689 0.1524
C 0.9478 0.4267 1.2915
C -0.0738 -0.6386 0.9807
C -1.4648 -0.2942 0.5537
C -1.7536 0.8545 -0.2988
O -1.7602 -0.4676 -0.8460
H 1.0203 -0.1783 -1.9513
H 2.1017 -1.3882 -1.2400
H 1.2714 1.1630 2.0013
H 0.0048 -1.6003 1.4817
H -2.2602 -0.6507 1.1992
H -2.7234 1.3315 -0.2428
H -0.9350 1.4811 -0.6310

15
FCC1=C[C@H]1[C@H]1CO1 conformer 2, 0.005 eV
F 0.1432 0.6879 3.4314
C 0.7412 0.3290 2.2397
C -0.2635 -0.0931 1.2548
C -1.4857 -0.3310 0.9053
C -0.4470 -0.6097 -0.1467
C -0.2865 0.3050 -1.3112
C 0.6261 -0.0109 -2.4086
O -0.7854 -0.1800 -2.5623
H 1.3034 1.1868 1.8692
H 1.4390 -0.4855 2.4393
H -2.5306 -0.3564 1.1463
H -0.1851 -1.6423 -0.3721
H -0.5189 1.3485 -1.1176
H 1.0593 0.7863 -2.9990
H 1.1905 -0.9348 -2.3686

15
FCC1=C[C@H]1[C@H]1CO1 conformer 3, 0.033 eV
F 1.4245 1.6043 -2.2059
C 0.2105 0.9543 -2.0495
C -0.1923 0.9746 -0.6344
C -1.0872 1.0443 0.2991
C 0.3007 0.6825 0.7515
C 0.6513 -0.7345 1.1059
C -0.3633 -1.7762 1.2495
O 0.4392 -1.7018 0.0690
H -0.5234 1.4559 -2.6777
H 0.3378 -0.0775 -2.3745
H -2.1128 1.1567 0.5967
H 0.9047 1.4302 1.2554
H 1.5888 -0.8669 1.6340
H -0.1751 -2.6370 1.8781
H -1.4034 -1.5088 1.1027

15
FCC1=C[C@H]1[C@H]1CO1 conformer 4, 0.034 eV
F -1.8319 -0.0981 2.6285
C -1.9070 0.5415 1.4010
C -1.1648 -0.2170 0.3829
C -1.0204 -0.6223 -0.8389
C 0.1479 -0.8744 0.0721
C 1.3990 -0.0592 -0.0500
C 1.9965 0.2411 -1.3505
O 1.2471 1.2312 -0.6392
H -2.9576 0.6353 1.1325
H -1.4685 1.5330 1.5158
H -1.3856 -0.6661 -1.8474
H 0.3213 -1.8786 0.4501
H 2.0552 -0.0712 0.8145
H 3.0572 0.4412 -1.4291
H 1.5118 -0.1366 -2.2423

### FCC1=C[C@H]1[C@@H]1CO1

1: F1-C2-C3-C4 1°; C4-C5-C6-C7 -132°, 0.000
2: F1-C2-C3-C4 151°; C4-C5-C6-C7 120°, 0.031
3: F1-C2-C3-C4 -154°; C4-C5-C6-C7 113°, 0.052
4: F1-C2-C3-C4 -140°; C4-C5-C6-C7 3°, 0.069

15
FCC1=C[C@H]1[C@@H]1CO1 conformer 1, 0.000 eV
F 1.3412 -2.8496 -1.6575
C 1.1407 -2.1247 -0.4989
C 0.7260 -0.7497 -0.8004
C 0.4237 0.2049 -1.6193
C 0.3446 0.5544 -0.1569
C -0.9732 0.6845 0.5238
C -1.2863 1.8339 1.3694
O -0.9493 0.5725 1.9533
H 2.0708 -2.1228 0.0704
H 0.3732 -2.6265 0.0915
H 0.3095 0.5608 -2.6248
H 1.1266 1.1636 0.2935
H -1.7944 0.1514 0.0534
H -2.3152 2.1408 1.5057
H -0.5377 2.6065 1.4968

15
FCC1=C[C@H]1[C@@H]1CO1 conformer 2, 0.031 eV
F 0.4723 -2.1979 1.4611
C 1.3279 -1.4607 0.6553
C 0.9662 -0.0354 0.7006
C 1.2873 1.2178 0.6308
C -0.1869 0.9200 0.6271
C -0.9857 1.0035 -0.6352
C -1.6944 -0.1729 -1.1390
O -0.4658 0.2583 -1.7370
H 2.3452 -1.6231 1.0061
H 1.2254 -1.8314 -0.3642
H 2.0383 1.9762 0.5178
H -0.7636 1.1147 1.5279
H -1.3711 1.9802 -0.9105
H -1.6253 -1.0966 -0.5772
H -2.5698 -0.0526 -1.7635

15
FCC1=C[C@H]1[C@@H]1CO1 conformer 3, 0.052 eV
F -1.9045 1.3316 0.3699
C -0.6834 1.9730 0.5041
C 0.4236 1.0530 0.1917
C 1.6614 0.6962 0.3300
C 0.8674 -0.0837 -0.6801
C 0.4091 -1.4773 -0.3776
C -1.0077 -1.8030 -0.2138
O -0.1366 -1.6881 0.9191
H -0.6069 2.3414 1.5253
H -0.6819 2.8159 -0.1877
H 2.6231 0.8393 0.7841
H 1.0529 0.0871 -1.7398
H 1.0736 -2.2700 -0.7087
H -1.3545 -2.8082 -0.4171
H -1.7355 -1.0073 -0.2995

15
FCC1=C[C@H]1[C@@H]1CO1 conformer 4, 0.069 eV
F -2.0023 1.6486 0.5605
C -2.0791 0.8961 -0.6004
C -0.9149 0.0009 -0.6959
C 0.0239 -0.5730 -1.3784
C -0.0907 -1.0076 0.0575
C 0.9046 -0.5647 1.0764
C 1.9864 0.3565 0.7503
O 2.2507 -1.0400 0.9092
H -2.1188 1.5807 -1.4456
H -3.0013 0.3160 -0.5565
H 0.5252 -0.7464 -2.3118
H -0.5233 -1.9834 0.2688
H 0.5685 -0.6006 2.1074
H 2.3972 0.9928 1.5231
H 2.0739 0.7240 -0.2645

### FC[C@H]1C=C1C1CC1

1: F1-C2-C3-C4 -142°; C4-C5-C6-C7 -147°, 0.000
2: F1-C2-C3-C4 83°; C4-C5-C6-C7 -145°, 0.048

17
FC[C@H]1C=C1C1CC1 conformer 1, 0.000 eV
F -1.7125 1.6687 0.6129
C -0.5997 1.5718 1.4571
C 0.6168 1.2058 0.6675
C 1.6375 0.2542 1.2398
C 0.8773 -0.2319 0.3103
C 0.4274 -1.2740 -0.5890
C -0.1059 -0.8560 -1.9415
C -1.0521 -1.3519 -0.9006
H -0.4979 2.5411 1.9454
H -0.8192 0.8048 2.1997
H 0.9465 1.9809 -0.0224
H 2.4535 0.1548 1.9288
H 0.9675 -2.2079 -0.5404
H -0.1101 0.2021 -2.1528
H 0.1279 -1.4979 -2.7761
H -1.6891 -0.6244 -0.4215
H -1.4679 -2.3403 -1.0172

17
FC[C@H]1C=C1C1CC1 conformer 2, 0.048 eV
F -0.4949 -3.4493 -0.3999
C -0.1328 -2.1239 -0.6404
C -0.7360 -1.2235 0.3916
C -0.0695 -1.0499 1.7312
C 0.0453 -0.0476 0.9197
C 0.4796 1.2882 0.5597
C -0.4166 2.1023 -0.3457
C 0.8634 1.5488 -0.8795
H 0.9558 -2.0690 -0.6054
H -0.4811 -1.8849 -1.6466
H -1.8209 -1.1488 0.3347
H 0.1006 -1.5049 2.6874
H 1.0302 1.8254 1.3175
H -1.3370 1.6364 -0.6630
H -0.4757 3.1613 -0.1512
H 0.8060 0.7117 -1.5586
H 1.6835 2.2277 -1.0516

### Fc1ccc([C@H]2C=C2CCl)cc1

1: C4-C5-C6-C7 -27°; C7-C8-C9-Cl10 2°, 0.000
2: C4-C5-C6-C7 159°; C7-C8-C9-Cl10 -122°, 0.025